Geometry and vibrations (calculated, gas phase, Å, at the energy minimum)

**C#Cc1ncccc1N(C)[C@H]1C[C@H]2CCOC[C@H]2C1, C16H20N2O**

39
C#Cc1ncccc1N(C)[C@H]1C[C@H]2CCOC[C@H]2C1 C16H20N2O
H 0.40 -0.98 -1.75
C -0.83 3.59 -1.84
H -3.03 -3.15 -0.97
C -0.54 -3.47 -1.53
H -2.89 -0.97 0.21
H 0.25 -1.33 2.13
C -0.97 -1.94 0.45
C 1.00 -0.48 0.27
H -0.77 -0.04 1.50
C 1.12 2.70 3.06
O -1.49 -2.73 -2.28
H 1.70 0.74 2.41
H 1.80 0.63 -2.06
C 0.79 1.88 0.83
H 1.47 2.57 4.08
C -2.06 -1.30 -0.42
H 1.91 -1.77 -1.27
H 1.97 -0.62 0.78
C -0.36 3.38 -0.76
C 1.91 1.25 -1.17
H -3.28 -1.82 -2.12
H -1.26 3.78 -2.80
C -0.16 -0.89 1.21
N 0.87 0.91 -0.19
C 0.92 -1.46 -0.92
C 0.55 3.90 2.67
H 2.91 1.10 -0.75
H -1.66 -0.42 -0.92
H 1.80 2.29 -1.46
C 0.20 3.13 0.54
H 0.21 -3.80 -2.24
H -1.44 -2.66 1.13
H -1.03 -4.35 -1.10
C -2.55 -2.28 -1.46
H 0.44 4.72 3.37
C 0.08 -2.63 -0.43
H 0.69 -3.29 0.20
N 0.09 4.12 1.44
C 1.25 1.68 2.13

Harmonic vibrations (cm^-1): 19, 47, 72, 81, 126, 128, 156, 178, 198, 228, 246, 276, 314, 324, 345, 367, 377, 399, 427, 442, 508, 519, 543, 561, 590, 594, 615, 642, 653, 692, 708, 731, 788, 792, 814, 820, 848, 883, 884, 909, 948, 952, 968, 991, 999, 1031, 1046, 1051, 1066, 1080, 1100, 1103, 1120, 1132, 1150, 1164, 1171, 1187, 1194, 1222, 1245, 1256, 1265, 1270, 1281, 1283, 1294, 1319, 1331, 1337, 1348, 1354, 1362, 1382, 1388, 1400, 1407, 1424, 1457, 1464, 1482, 1484, 1490, 1499, 1500, 1510, 1512, 1516, 1605, 1621, 2167, 2932, 2968, 2972, 2977, 3019, 3036, 3038, 3052, 3058, 3085, 3090, 3104, 3108, 3110, 3111, 3157, 3180, 3198, 3212, 3462
Zero-point energy: 209.6 kcal/mol
Entropy at 298.15 K (vibrations below 60 cm^-1 counted as 60): 537.6 J/(mol K)
Rotational constants (GHz): 0.742, 0.233, 0.215

**C#Cc1ncccc1S(N)(=O)=O, C7H6N2O2S**

18
C#Cc1ncccc1S(N)(=O)=O C7H6N2O2S
C -1.01 -1.43 0.47
H -2.46 -2.66 -0.55
S 0.78 0.18 1.74
N -1.16 0.17 -1.81
C -0.25 -0.27 0.37
C -1.85 -1.77 -0.58
H -0.93 -2.04 1.36
O 0.78 -0.94 2.62
C -1.88 -0.94 -1.69
C 1.06 2.71 -1.10
N 2.29 0.32 1.17
H 2.70 -0.56 0.88
H 2.39 1.07 0.49
H -2.52 -1.17 -2.53
O 0.38 1.48 2.16
H 1.61 3.62 -1.22
C 0.41 1.71 -0.96
C -0.35 0.51 -0.79

Harmonic vibrations (cm^-1): 68, 99, 130, 148, 205, 276, 297, 310, 358, 380, 458, 473, 516, 535, 560, 574, 588, 637, 653, 677, 700, 784, 819, 829, 890, 986, 1012, 1061, 1089, 1101, 1157, 1210, 1225, 1263, 1283, 1429, 1448, 1473, 1591, 1599, 1618, 2170, 3185, 3210, 3223, 3456, 3521, 3645
Zero-point energy: 78.5 kcal/mol
Entropy at 298.15 K (vibrations below 60 cm^-1 counted as 60): 423.0 J/(mol K)
Rotational constants (GHz): 1.276, 0.838, 0.563

**C#Cc1nccnc1NC, C7H7N3**

17
C#Cc1nccnc1NC C7H7N3
N 1.27 -1.06 -1.59
C 0.41 1.10 -2.06
H -0.59 -0.52 1.77
H 0.94 -3.65 2.11
C 1.13 -0.02 -2.42
H -1.81 1.26 2.58
C 0.87 -2.88 1.39
N -0.19 1.23 -0.87
C 0.70 -0.95 -0.40
N -0.59 0.31 1.21
C 0.82 -2.02 0.54
C -1.49 1.40 1.55
H -2.36 1.42 0.90
H 1.59 -0.11 -3.39
H 0.29 1.93 -2.75
H -0.97 2.35 1.46
C -0.04 0.21 -0.02

Harmonic vibrations (cm^-1): 86, 107, 128, 141, 224, 230, 381, 389, 424, 492, 516, 588, 596, 615, 628, 674, 759, 809, 856, 897, 975, 1077, 1102, 1140, 1162, 1204, 1221, 1282, 1358, 1391, 1461, 1488, 1499, 1521, 1560, 1587, 1626, 2158, 3041, 3112, 3151, 3181, 3207, 3458, 3648
Zero-point energy: 81.7 kcal/mol
Entropy at 298.15 K (vibrations below 60 cm^-1 counted as 60): 394.5 J/(mol K)
Rotational constants (GHz): 1.635, 1.560, 0.803

**C#Cc1nccnc1Oc1cc(C)c(C(C)(C)CF)c(C(F)F)c1, C18H17F3N2O**

41
C#Cc1nccnc1Oc1cc(C)c(C(C)(C)CF)c(C(F)F)c1 C18H17F3N2O
C -1.03 0.16 0.68
H -0.93 2.10 -0.22
C 1.09 -2.86 -0.45
H -1.86 -3.42 -0.11
H -0.01 -1.63 3.36
C 1.38 2.72 -1.86
H 1.60 -0.83 -1.94
H 2.79 4.22 0.62
H -0.52 -4.22 0.71
C 2.44 4.06 -0.39
C -1.40 -3.62 0.86
H -2.35 -1.16 3.03
H 2.03 -2.70 -0.97
H 0.50 -3.55 -1.05
F -2.20 2.06 1.48
C 1.58 3.68 -2.88
H 0.90 -2.74 2.35
F -3.46 -1.80 1.46
C -0.09 -2.52 2.74
C -1.94 0.75 1.73
C -0.60 -1.20 0.66
N 1.81 2.90 -0.63
H 1.31 -3.34 0.50
H -2.67 -2.89 2.94
C 0.40 -1.52 -0.30
H 0.32 3.02 -6.30
C -2.41 -2.01 2.35
O 0.75 1.59 -2.21
N 2.21 4.82 -2.62
C 0.85 -0.56 -1.21
C 0.35 0.71 -1.20
C -0.57 1.09 -0.25
H 3.14 5.94 -1.16
C 2.64 5.01 -1.37
C -1.11 -2.30 1.62
F -1.32 0.71 2.95
H -2.10 -4.22 1.44
C 0.69 3.21 -5.32
C 1.10 3.44 -4.21
H -2.91 0.26 1.81
H -0.39 -3.36 3.37

Harmonic vibrations (cm^-1): 12, 21, 26, 49, 74, 101, 107, 123, 135, 144, 170, 187, 198, 211, 220, 221, 233, 262, 275, 291, 314, 338, 360, 377, 383, 391, 429, 458, 486, 506, 518, 536, 541, 549, 566, 590, 592, 609, 634, 651, 655, 666, 712, 726, 777, 792, 809, 869, 869, 897, 902, 914, 933, 957, 964, 980, 1011, 1031, 1045, 1050, 1060, 1066, 1079, 1096, 1102, 1143, 1166, 1189, 1204, 1205, 1221, 1254, 1268, 1283, 1294, 1313, 1318, 1328, 1387, 1404, 1414, 1424, 1432, 1436, 1448, 1458, 1482, 1485, 1496, 1498, 1505, 1513, 1526, 1539, 1574, 1578, 1610, 1634, 1657, 2173, 3037, 3055, 3060, 3079, 3112, 3121, 3124, 3143, 3161, 3173, 3180, 3183, 3188, 3194, 3207, 3246, 3462
Zero-point energy: 199.3 kcal/mol
Entropy at 298.15 K (vibrations below 60 cm^-1 counted as 60): 645.3 J/(mol K)
Rotational constants (GHz): 0.449, 0.129, 0.118